Dissociation curves, computed (gas phase, molecules kept rigid in the shapes that they have in contact, zero with the same shapes far apart, from a machine-learned potential, ±0.1 kcal/mol)

CS/C=[N+](/C)[O-] and CC#N, S···C:

distance (Å)	interaction energy (kcal/mol)
3.07	-5.6
3.27	-8.1
3.47	-8.6
3.67	-8.3
3.87	-7.5
4.17	-6.2
4.47	-4.9
4.97	-3.4
5.47	-2.4
6.47	-1.2
7.47	-0.8
9.47	-0.3

C=CCl and CCl, Cl···Cl:

distance (Å)	interaction energy (kcal/mol)
3.83	-1.4
4.03	-2.3
4.23	-2.6
4.43	-2.4
4.63	-2.2
4.93	-1.7
5.23	-1.3
5.73	-0.8
6.23	-0.5
7.23	-0.2
8.23	-0.1
10.23	0.0

C=CC(C)(O)O and O=c1cccc[nH]1, H···O:

distance (Å)	interaction energy (kcal/mol)
1.35	-4.5
1.55	-14.4
1.75	-16.4
1.95	-15.4
2.15	-13.2
2.45	-10.0
2.75	-7.3
3.25	-4.3
3.75	-2.6
4.75	-1.1
5.75	-0.5
7.75	-0.2